Proton affinities of OCCN1C=CC=CC1 (calculated, isolated molecules, 298.15 K, machine-learned potential, ±0.5 kcal/mol)

ion formed	atom	proton affinity (kcal/mol)
OCC[NH+]1C=CC=CC1	N	224.5